Reaction energies, computed (isolated molecules, 298.15 K, machine-learned potential, ±0.7 kcal/mol)

{"reaction": "CS(=O)(=O)C1CC(S)C(=O)O1 + chlorine (ClCl) -> CS(=O)(=O)C1(Cl)CC(S)C(=O)O1 + hydrogen chloride (Cl)", "type": "chlorination of a saturated carbon", "reaction_enthalpy_kcal_per_mol": -27.0, "gibbs_energy_of_reaction_kcal_per_mol": -26.3}
{"reaction": "CS(=O)(=O)C1CC(S)C(=O)O1 + chlorine (ClCl) -> CS(=O)(=O)C1OC(=O)C(S)C1Cl + hydrogen chloride (Cl)", "type": "chlorination of a saturated carbon", "reaction_enthalpy_kcal_per_mol": -25.1, "gibbs_energy_of_reaction_kcal_per_mol": -24.1}